Computed geometry and vibrations (isolated molecules, Å, at the energy minimum)

CN[C@@H]1[C@@H](B(O)OC(=O)OC)[C@@H](OC)[C@@](C)(C(F)F)C[C@H]1O, C12H22BF2NO6

44
CN[C@@H]1[C@@H](B(O)OC(=O)OC)[C@@H](OC)[C@@](C)(C(F)F)C[C@H]1O
C -0.591 -0.729 3.417
H 2.500 -2.691 1.002
H 0.131 3.547 2.302
C -0.772 -0.333 0.318
O -0.620 -1.837 -3.799
H -0.412 -0.289 4.396
C -0.586 1.189 0.244
H -1.518 -0.317 3.026
C 1.842 -1.045 3.079
N -1.797 1.787 -0.320
H -1.236 -0.537 -5.990
H -0.906 -2.626 -2.142
C 0.333 -1.058 1.098
H -1.130 3.750 -0.569
H 1.463 -2.944 -0.414
H 0.525 -0.712 -5.854
H -1.231 1.696 2.203
H -0.182 0.884 -6.234
H 1.740 1.218 1.721
H -1.729 -0.533 0.815
O -0.598 -0.200 -2.230
F 1.694 -2.391 3.257
B -0.783 -1.024 -1.102
O -0.386 0.337 -4.309
C 2.146 -2.245 0.072
C -1.545 2.948 -1.169
H 0.289 1.408 -0.383
C 0.585 -0.437 2.484
H 2.725 -0.882 2.465
O -0.957 -2.352 -1.212
O 1.515 -0.992 0.289
H 2.994 -2.055 -0.581
O 0.015 3.151 1.436
H -2.270 1.093 -0.881
H 1.006 1.517 3.296
H -0.723 -1.802 3.543
C -0.541 -0.674 -3.473
F 2.089 -0.522 4.312
C -0.310 1.776 1.619
H 0.047 -2.105 1.224
H -0.849 2.727 -1.988
C 0.837 1.063 2.317
H -2.489 3.285 -1.594
C -0.315 -0.044 -5.691

Frequencies (harmonic, cm-1): 21, 42, 52, 58, 70, 83, 99, 111, 119, 135, 141, 150, 161, 171, 179, 189, 206, 218, 220, 234, 242, 262, 282, 296, 312, 320, 324, 347, 351, 383, 420, 441, 462, 510, 520, 550, 569, 577, 610, 708, 740, 743, 772, 795, 826, 833, 849, 887, 913, 958, 962, 994, 1007, 1023, 1032, 1057, 1076, 1088, 1106, 1113, 1119, 1135, 1143, 1151, 1161, 1172, 1178, 1190, 1194, 1209, 1221, 1230, 1234, 1256, 1269, 1282, 1296, 1316, 1327, 1351, 1364, 1371, 1381, 1399, 1403, 1408, 1410, 1425, 1433, 1445, 1456, 1485, 1489, 1491, 1500, 1500, 1504, 1509, 1511, 1513, 1515, 1531, 1534, 1769, 2977, 2983, 3022, 3026, 3028, 3034, 3047, 3056, 3073, 3084, 3091, 3095, 3118, 3130, 3139, 3144, 3154, 3159, 3191, 3532, 3665, 3838
Zero-point energy: 9.874 eV
Entropy at 298.15 K (vibrations below 60 cm^-1 counted as 60): 680.9 J/(mol K)
Rotational constants (GHz): 0.438, 0.181, 0.144

CC(=O)Oc1ccc(C(=O)O)cc1, C9H8O4

21
CC(=O)Oc1ccc(C(=O)O)cc1
C 0.558 0.219 -0.824
H -4.087 0.154 -2.782
C -3.552 0.815 -2.110
H 0.693 -0.374 2.998
H -3.253 1.716 -2.643
H 0.510 0.382 -1.889
C 3.029 -0.793 1.854
C 1.786 -0.379 1.163
O -1.766 0.842 -0.589
H -4.184 1.116 -1.279
H 2.636 -0.301 -0.805
H 4.821 -1.200 1.568
C 0.638 -0.205 1.933
O 4.078 -0.927 1.016
C -2.324 0.121 -1.607
H -1.453 0.322 1.904
O 3.122 -0.997 3.038
C 1.743 -0.166 -0.214
C -0.576 0.384 -0.041
O -1.870 -0.907 -2.020
C -0.550 0.178 1.330

Frequencies (harmonic, cm-1): 30, 56, 65, 77, 88, 156, 203, 278, 310, 393, 418, 420, 500, 508, 578, 594, 598, 640, 668, 708, 752, 788, 834, 842, 877, 935, 982, 995, 1029, 1037, 1070, 1109, 1125, 1183, 1220, 1243, 1246, 1326, 1336, 1392, 1410, 1446, 1480, 1488, 1548, 1638, 1656, 1798, 1827, 3067, 3144, 3185, 3207, 3215, 3220, 3228, 3780
Zero-point energy: 4.274 eV
Entropy at 298.15 K (vibrations below 60 cm^-1 counted as 60): 459.1 J/(mol K)
Rotational constants (GHz): 2.718, 0.359, 0.332

ON1CCN(c2ccccc2)CC1, C10H14N2O

27
ON1CCN(c2ccccc2)CC1
H -0.055 -1.713 2.544
H 0.744 -1.432 -1.373
H -2.032 3.666 -0.886
C -1.361 -0.003 -1.842
H 2.434 -2.589 0.045
H 1.831 -0.284 -0.583
H -1.207 -1.041 -2.099
N 1.872 -1.707 1.836
N -0.127 -0.374 0.212
O 2.944 -0.743 1.704
C -0.845 0.495 -0.637
H -0.660 0.578 1.984
C -1.850 2.637 -1.162
C -2.098 0.809 -2.688
H 0.993 0.938 1.453
C 0.738 -0.978 2.401
C 1.544 -2.138 0.478
H -2.932 2.768 -3.013
C 0.229 0.152 1.521
H -2.491 0.398 -3.607
C -2.351 2.138 -2.354
H 3.638 -1.145 2.231
H -0.706 2.254 0.601
C 1.032 -1.017 -0.410
C -1.098 1.830 -0.310
H 0.775 -2.905 0.579
H 1.038 -0.594 3.374

Frequencies (harmonic, cm-1): 57, 66, 128, 180, 238, 264, 293, 310, 364, 416, 433, 436, 446, 525, 536, 587, 625, 680, 707, 752, 775, 803, 836, 841, 904, 908, 952, 968, 979, 996, 1014, 1047, 1054, 1056, 1071, 1107, 1150, 1168, 1173, 1201, 1207, 1248, 1260, 1299, 1315, 1330, 1344, 1361, 1371, 1375, 1390, 1411, 1418, 1468, 1481, 1488, 1496, 1510, 1537, 1628, 1652, 2979, 2988, 3056, 3062, 3093, 3118, 3120, 3122, 3179, 3186, 3197, 3208, 3218, 3837
Zero-point energy: 6.323 eV
Entropy at 298.15 K (vibrations below 60 cm^-1 counted as 60): 430.2 J/(mol K)
Rotational constants (GHz): 2.242, 0.435, 0.396

NC(=O)c1cccc(C(=O)NCS)c1, C9H10N2O2S

24
NC(=O)c1cccc(C(=O)NCS)c1
H -0.740 2.649 -0.561
C 0.919 0.823 -1.459
H 2.108 -0.657 -0.714
H -2.749 0.309 2.415
C -0.279 -0.592 0.271
S 4.194 1.386 -1.972
H 2.565 0.385 -3.421
C -1.842 1.598 0.967
H 0.296 -1.472 0.018
C 2.993 0.109 -2.464
H 3.338 2.403 -2.125
H -2.440 2.453 1.249
N -2.537 -2.295 2.594
H -2.670 -3.234 2.925
C -0.890 1.718 -0.035
C -1.381 -2.065 1.909
C -1.248 -0.721 1.263
O -0.491 -2.893 1.844
H 3.559 -0.812 -2.571
H -3.356 -1.751 2.401
C -0.096 0.624 -0.379
C -2.023 0.381 1.616
N 1.919 -0.102 -1.530
O 0.850 1.757 -2.241

Frequencies (harmonic, cm-1): 33, 44, 61, 84, 108, 143, 178, 229, 270, 331, 332, 353, 372, 410, 421, 440, 489, 505, 548, 568, 621, 670, 689, 695, 738, 753, 789, 817, 836, 895, 945, 955, 1011, 1016, 1045, 1072, 1095, 1118, 1135, 1180, 1192, 1270, 1308, 1319, 1342, 1346, 1384, 1463, 1467, 1513, 1550, 1625, 1637, 1654, 1731, 1757, 2705, 3104, 3171, 3186, 3200, 3202, 3216, 3599, 3636, 3731
Zero-point energy: 4.978 eV
Entropy at 298.15 K (vibrations below 60 cm^-1 counted as 60): 489.7 J/(mol K)
Rotational constants (GHz): 1.239, 0.283, 0.242

CC(=O)[C@@H]1C[C@@H](NC(=O)Nc2cccnn2)[C@@]1(C(F)F)C(F)(F)F, C13H13F5N4O2

37
CC(=O)[C@@H]1C[C@@H](NC(=O)Nc2cccnn2)[C@@]1(C(F)F)C(F)(F)F
C 0.262 -0.874 -0.686
H 1.119 0.707 -1.937
C 2.757 2.528 4.406
C 0.460 -0.837 1.702
H 0.348 -1.958 -0.663
F -2.017 0.717 0.739
C -1.692 0.799 -0.557
H 3.759 4.057 3.232
H -2.439 -2.526 -4.664
N 2.865 2.694 2.020
C -2.289 -1.560 -4.192
O -0.065 -2.314 -3.796
C 3.168 3.153 3.220
H -2.218 -1.793 0.360
F -2.765 1.247 -1.213
H 1.472 -0.934 -2.556
F -0.754 1.749 -0.670
H 0.640 -0.657 3.682
N 2.137 1.579 1.908
F -3.457 -1.341 -1.144
C -0.940 -1.524 -3.528
N 0.821 -0.322 0.510
O -0.275 -1.802 1.839
H 1.350 0.544 0.511
C 0.758 -0.314 -2.024
F -1.834 -2.787 -1.320
C -2.198 -1.628 -0.714
C -0.686 -0.371 -2.565
N 0.973 -0.213 2.844
H 1.654 0.846 5.161
H -1.059 0.541 -3.031
C 1.720 0.938 2.994
C -1.211 -0.536 -1.093
H 3.022 2.941 5.368
H -2.313 -0.781 -4.956
C 2.013 1.387 4.297
H -3.088 -1.353 -3.484

Frequencies (harmonic, cm-1): 17, 33, 47, 62, 67, 75, 87, 96, 101, 109, 116, 156, 175, 195, 215, 226, 230, 249, 278, 305, 318, 350, 378, 379, 397, 406, 464, 515, 519, 543, 555, 561, 576, 598, 612, 634, 651, 679, 686, 745, 750, 755, 772, 781, 820, 832, 881, 922, 934, 956, 989, 1005, 1012, 1018, 1040, 1042, 1062, 1080, 1088, 1107, 1129, 1134, 1180, 1188, 1194, 1196, 1204, 1218, 1230, 1246, 1269, 1279, 1289, 1301, 1317, 1336, 1372, 1391, 1404, 1418, 1418, 1436, 1471, 1476, 1487, 1490, 1516, 1590, 1614, 1647, 1761, 1777, 3046, 3082, 3098, 3107, 3129, 3141, 3168, 3172, 3192, 3204, 3218, 3450, 3633
Zero-point energy: 7.307 eV
Entropy at 298.15 K (vibrations below 60 cm^-1 counted as 60): 651.4 J/(mol K)
Rotational constants (GHz): 0.510, 0.136, 0.135

CC(=O)[C@@H]1C[C@H](NC(=O)Nc2cccnn2)[C@]1(C(F)F)C(F)(F)F, C13H13F5N4O2

37
CC(=O)[C@@H]1C[C@H](NC(=O)Nc2cccnn2)[C@]1(C(F)F)C(F)(F)F
F -0.727 1.768 -0.894
H -3.586 -2.578 -3.195
F 1.217 0.840 -0.875
C 2.812 1.773 1.627
H -2.343 -3.851 -4.967
C 1.527 1.074 2.032
H 3.122 3.183 3.181
H -0.033 -1.461 -0.366
H 2.013 -0.696 0.884
F -0.410 3.495 1.893
C -0.066 -0.222 1.394
H -3.402 -1.377 -1.197
C 0.212 1.311 1.216
C -1.930 -0.858 0.045
C -0.838 2.204 1.854
N -2.418 -1.543 -1.071
N -0.455 -2.434 -1.961
H 3.855 3.633 1.626
F -1.021 1.822 3.144
C -1.841 -3.439 -4.105
N -0.615 -0.985 0.316
F 1.015 2.908 -0.344
H 0.143 -4.130 -4.661
C -0.457 -3.596 -3.939
H 2.092 3.778 1.889
N 0.205 -3.111 -2.905
O -2.704 -0.191 0.714
C 1.409 -0.435 1.750
H -1.797 2.158 1.345
C -1.766 -2.249 -2.062
H 1.310 1.313 3.073
C 2.984 3.190 2.099
C -2.520 -2.746 -3.143
C 0.436 1.709 -0.231
H -0.705 -0.329 2.267
H 1.621 -1.115 2.570
O 3.661 1.187 0.996

Frequencies (harmonic, cm-1): 18, 34, 42, 60, 69, 72, 91, 93, 107, 111, 124, 135, 172, 195, 215, 228, 236, 246, 277, 287, 317, 357, 378, 393, 400, 404, 463, 511, 519, 549, 554, 556, 577, 597, 623, 638, 664, 673, 689, 704, 739, 755, 756, 781, 820, 875, 879, 925, 934, 962, 975, 1005, 1012, 1020, 1040, 1050, 1064, 1087, 1099, 1122, 1133, 1136, 1161, 1187, 1193, 1197, 1202, 1219, 1229, 1230, 1267, 1275, 1287, 1296, 1319, 1364, 1367, 1384, 1404, 1418, 1419, 1442, 1471, 1474, 1488, 1508, 1516, 1585, 1613, 1647, 1758, 1775, 3046, 3084, 3092, 3116, 3124, 3142, 3158, 3170, 3192, 3204, 3218, 3452, 3633
Zero-point energy: 7.307 eV
Entropy at 298.15 K (vibrations below 60 cm^-1 counted as 60): 651.5 J/(mol K)
Rotational constants (GHz): 0.462, 0.152, 0.135